Computed forces (±0.009 eV/Å), one bond to hydrogen stretched or pressed. Atoms in the order of the SMILES, hydrogens last

molecule	bond	relaxed length (Å)	length (Å)	force on H, away from its neighbour (eV/Å)	energy above the relaxed shape (eV)
CSC[C@@](N)(C#N)C(F)F	N5–H17	1.013	1.215	-4.764	0.594
N#C[C@@](O)(Cc1ccccc1)CC1CCC1	C8–H21	1.081	0.952	6.699	0.382
FC(F)[C@@H]1CC[C@@H](c2ccco2)C1	C6–H19	1.090	1.199	-2.606	0.158
C=CCCC(=O)C(=O)CC(=C)C	C3–H17	1.090	1.309	-3.904	0.522
CC(=O)C/C=C/[C@@H](O)[N+](=O)[O-]	O8–H20	0.965	1.062	-3.478	0.189
COc1ccc(C(=O)/C=C\C(O)O)cc1	C1–H18	1.084	0.953	6.616	0.380
O=C(O)[C@@H](CCl)OC(F)(F)F	O3–H12	0.966	0.888	5.063	0.179